**Enthalpies of homolysis (computed, isolated molecules, 298.15 K, ±0.6 kcal/mol)**

N#Cc1cnccc1C=O

bond: radicals formed | enthalpy of homolysis (kcal/mol)
C-C: [C]#N + O=Cc1[c]cncc1 | 133.2
C-C: N#Cc1[c]ccnc1 + formyl radical, [CH]=O | 96.6
C-H: N#Cc1[c]nccc1C=O + hydrogen atom, [H] | 109.0
C-H: N#Cc1cn[c]cc1C=O + hydrogen atom, [H] | 108.7
C-H: N#Cc1cnc[c]c1C=O + hydrogen atom, [H] | 116.1
C-H: N#Cc1cnccc1[C]=O + hydrogen atom, [H] | 92.6

C=CC(OC=N)c1ccc(C(F)(F)F)cc1

C-C: vinyl radical, [CH]=C + N=CO[CH]c1ccc(C(F)(F)F)cc1 | 86.6
C-O: C=C[CH]c1ccc(C(F)(F)F)cc1 + N=C[O] | 59.7
C-O: C=CC([O])c1ccc(C(F)(F)F)cc1 + [CH]=N | 99.3
C-C: C=C[CH]OC=N + FC(F)(F)c1cc[c]cc1 | 87.0
C-C: C=CC(OC=N)c1cc[c]cc1 + F[C](F)F | 110.8
C-F: C=CC(OC=N)c1ccc([C](F)F)cc1 + fluorine atom, [F] | 119.1
C-H: [CH]=CC(OC=N)c1ccc(C(F)(F)F)cc1 + hydrogen atom, [H] | 112.0
C-H: C=[C]C(OC=N)c1ccc(C(F)(F)F)cc1 + hydrogen atom, [H] | 109.5
C-H: C=C[C](OC=N)c1ccc(C(F)(F)F)cc1 + hydrogen atom, [H] | 79.6
C-H: C=CC(O[C]=N)c1ccc(C(F)(F)F)cc1 + hydrogen atom, [H] | 101.1
N-H: C=CC(OC=[N])c1ccc(C(F)(F)F)cc1 + hydrogen atom, [H] | 99.2
C-H: C=CC(OC=N)c1[c]cc(C(F)(F)F)cc1 + hydrogen atom, [H] | 113.9
C-H: C=CC(OC=N)c1c[c]c(C(F)(F)F)cc1 + hydrogen atom, [H] | 114.0

CC(=O)N1CCN(C(F)(F)F)CC1

C-C: methyl radical, [CH3] + O=[C]N1CCN(C(F)(F)F)CC1 | 86.5
C-N: acetyl radical, C[C]=O + FC(F)(F)N1CC[N]CC1 | 91.4
C-N: CC(=O)N1CC[N]CC1 + F[C](F)F | 96.8
C-F: CC(=O)N1CCN([C](F)F)CC1 + fluorine atom, [F] | 125.2
C-H: [CH2]C(=O)N1CCN(C(F)(F)F)CC1 + hydrogen atom, [H] | 99.2
C-H: CC(=O)N1[CH]CN(C(F)(F)F)CC1 + hydrogen atom, [H] | 93.4
C-H: CC(=O)N1C[CH]N(C(F)(F)F)CC1 + hydrogen atom, [H] | 96.7

CC(=O)NCC(=O)N=CCO

C-C: methyl radical, [CH3] + O=[C]NCC(=O)N=CCO | 91.6
C-N: acetyl radical, C[C]=O + [NH]CC(=O)N=CCO | 97.9
C-N: CC([NH])=O + [CH2]C(=O)N=CCO | 91.7
C-C: [CH2]NC(C)=O + O=[C]N=CCO | 69.1
C-N: CC(=O)NC[C]=O + [N]=CCO | 82.0
C-C: [CH]=NC(=O)CNC(C)=O + [CH2]O | 91.5
C-O: [CH2]C=NC(=O)CNC(C)=O + hydroxyl radical, [OH] | 84.4
C-H: [CH2]C(=O)NCC(=O)N=CCO + hydrogen atom, [H] | 98.6
N-H: CC(=O)[N]CC(=O)N=CCO + hydrogen atom, [H] | 109.5
C-H: CC(=O)N[CH]C(=O)N=CCO + hydrogen atom, [H] | 83.6
C-H: CC(=O)NCC(=O)N=[C]CO + hydrogen atom, [H] | 99.2
C-H: CC(=O)NCC(=O)N=C[CH]O + hydrogen atom, [H] | 76.1
O-H: CC(=O)NCC(=O)N=CC[O] + hydrogen atom, [H] | 110.0

C=Cc1nccc(Cc2ccccc2)n1

C-C: vinyl radical, [CH]=C + [c]1nccc(Cc2ccccc2)n1 | 114.6
C-C: C=Cc1n[c]ccn1 + benzyl radical, [CH2]c1ccccc1 | 86.9
C-C: [CH2]c1ccnc(C=C)n1 + phenyl radical, [c]1ccccc1 | 92.9
C-H: [CH]=Cc1nccc(Cc2ccccc2)n1 + hydrogen atom, [H] | 112.4
C-H: C=[C]c1nccc(Cc2ccccc2)n1 + hydrogen atom, [H] | 112.3
C-H: C=Cc1n[c]cc(Cc2ccccc2)n1 + hydrogen atom, [H] | 106.3
C-H: C=Cc1nc[c]c(Cc2ccccc2)n1 + hydrogen atom, [H] | 114.5
C-H: C=Cc1nccc([CH]c2ccccc2)n1 + hydrogen atom, [H] | 82.3
C-H: C=Cc1nccc(Cc2[c]cccc2)n1 + hydrogen atom, [H] | 112.5
C-H: C=Cc1nccc(Cc2c[c]ccc2)n1 + hydrogen atom, [H] | 112.6
C-H: C=Cc1nccc(Cc2cc[c]cc2)n1 + hydrogen atom, [H] | 112.6

COC(=O)c1cccc2ccc(OC)cc12

C-O: methyl radical, [CH3] + COc1ccc2cccc(C([O])=O)c2c1 | 86.1
C-O: methoxy radical, C[O] + COc1ccc2cccc([C]=O)c2c1 | 98.0
C-C: CO[C]=O + COc1ccc2ccc[c]c2c1 | 106.4
C-O: COC(=O)c1cccc2cc[c]cc12 + methoxy radical, C[O] | 103.6
C-O: COC(=O)c1cccc2ccc([O])cc12 + methyl radical, [CH3] | 65.3
C-H: [CH2]OC(=O)c1cccc2ccc(OC)cc12 + hydrogen atom, [H] | 98.9
C-H: COC(=O)c1[c]ccc2ccc(OC)cc12 + hydrogen atom, [H] | 112.7
C-H: COC(=O)c1c[c]cc2ccc(OC)cc12 + hydrogen atom, [H] | 113.4
C-H: COC(=O)c1cc[c]c2ccc(OC)cc12 + hydrogen atom, [H] | 112.9
C-H: COC(=O)c1cccc2[c]cc(OC)cc12 + hydrogen atom, [H] | 113.2
C-H: COC(=O)c1cccc2c[c]c(OC)cc12 + hydrogen atom, [H] | 114.7
C-H: [CH2]Oc1ccc2cccc(C(=O)OC)c2c1 + hydrogen atom, [H] | 98.2
C-H: COC(=O)c1cccc2ccc(OC)[c]c12 + hydrogen atom, [H] | 111.9

C#Cc1ccc2ccc(C=O)cc2n1

C-C: [C]#C + O=Cc1ccc2cc[c]nc2c1 | 132.3
C-C: C#Cc1ccc2cc[c]cc2n1 + formyl radical, [CH]=O | 99.2
C-H: [C]#Cc1ccc2ccc(C=O)cc2n1 + hydrogen atom, [H] | 133.7
C-H: C#Cc1[c]cc2ccc(C=O)cc2n1 + hydrogen atom, [H] | 114.1
C-H: C#Cc1c[c]c2ccc(C=O)cc2n1 + hydrogen atom, [H] | 113.0
C-H: C#Cc1ccc2[c]cc(C=O)cc2n1 + hydrogen atom, [H] | 113.0
C-H: C#Cc1ccc2c[c]c(C=O)cc2n1 + hydrogen atom, [H] | 115.2
C-H: C#Cc1ccc2ccc([C]=O)cc2n1 + hydrogen atom, [H] | 91.5
C-H: C#Cc1ccc2ccc(C=O)[c]c2n1 + hydrogen atom, [H] | 115.9

Fc1nc[nH]n1

C-F: fluorine atom, [F] + [c]1nc[nH]n1 | 132.0
C-H: Fc1n[c][nH]n1 + hydrogen atom, [H] | 119.1
N-H: FC1=N[N]C=N1 + hydrogen atom, [H] | 105.8